# Geometry, computed (gas phase, Å, at the energy minimum)

## C=C[C@@H](O/C=C/C(C)C)[C@H]1CO1, C10H16O2

28
C=C[C@@H](O/C=C/C(C)C)[C@H]1CO1 C10H16O2
C 1.289 -0.367 -0.830
H -2.591 -1.054 1.082
C -1.092 0.406 1.746
C 1.589 0.005 -2.251
C -3.549 0.928 1.174
H 0.626 -1.742 -3.112
C -0.276 -0.788 3.794
C 2.929 0.732 -2.353
H -1.862 0.585 3.785
C -1.101 0.075 3.207
C -2.411 0.015 1.130
H 1.809 -0.970 -4.178
H 3.146 1.000 -3.387
O -2.815 0.737 -0.037
C 0.240 0.107 -0.163
H -0.973 1.490 1.615
H 0.802 0.680 -2.597
H 2.930 1.640 -1.751
H 0.486 -1.303 3.228
H 1.959 -1.061 -0.333
H -3.426 1.903 1.630
H 2.353 -1.940 -2.809
C 1.590 -1.235 -3.143
H 3.737 0.091 -1.996
O -0.013 -0.271 1.130
H -4.554 0.528 1.168
H -0.350 -0.985 4.853
H -0.472 0.795 -0.603

Rotational constants (GHz): 1.429, 0.431, 0.360

## C=C[C@@H](O/C=C\C(C)C)[C@@H]1CO1, C10H16O2

28
C=C[C@@H](O/C=C\C(C)C)[C@@H]1CO1 C10H16O2
O -2.605 -1.797 2.203
H 2.336 1.403 -3.100
H -0.287 -0.666 2.639
C -0.264 -1.190 1.674
H -1.799 -1.830 0.237
H 2.107 2.827 -2.083
H -1.335 1.290 -2.424
H -0.422 2.777 -2.683
H -0.103 1.365 -3.689
H -3.631 -0.314 1.074
C 0.706 1.224 -1.682
C -1.690 -1.351 1.204
C 0.226 0.914 0.770
C -2.750 -0.470 1.683
C 0.382 -2.527 1.851
H 2.040 -2.237 0.593
H -0.153 -3.200 2.511
H 0.216 2.757 -0.151
C 1.508 -2.906 1.253
C -0.354 1.688 -2.679
H 2.856 1.377 -1.410
H 0.728 0.133 -1.673
H -0.034 1.308 1.747
O 0.468 -0.431 0.728
H 1.915 -3.892 1.419
H -2.505 0.320 2.381
C 0.359 1.693 -0.302
C 2.086 1.735 -2.092

Rotational constants (GHz): 1.331, 0.510, 0.413